Proton affinities (calculated, gas phase, 298.15 K, from a machine-learned potential, ±0.02 eV)

CSc1cc(S(C)(=O)=O)ccc1N

ion formed: atom, proton affinity (eV)
- CSc1cc(S(C)(=O)=O)ccc1[NH3+]: N, 8.916
- CSc1cc(S(C)(=O)=[OH+])ccc1N: O, 8.871
- C[SH+]c1cc(S(C)(=O)=O)ccc1N: S, 8.470

CCC(NC(=O)c1ccccc1)S(C)(=O)=O

- CCC(NC(=[OH+])c1ccccc1)S(C)(=O)=O: O, 9.323

N#CCC=Cc1cccc(Cl)c1

- [NH+]#CCC=Cc1cccc(Cl)c1: N, 8.232

NC(CC(=O)O)CC(=O)O

- [NH3+]C(CC(=O)O)CC(=O)O: N, 9.867

NC1(NCc2cc(F)cc(C=O)c2)Cc2nn[nH]c2C(B(O)O)C1

- NC1(NCc2cc(F)cc(C=O)c2)Cc2[nH+]n[nH]c2C(B(O)O)C1: N, 9.963
- NC1([NH2+]Cc2cc(F)cc(C=O)c2)Cc2nn[nH]c2C(B(O)O)C1: N, 9.831
- [NH3+]C1(NCc2cc(F)cc(C=O)c2)Cc2nn[nH]c2C(B(O)O)C1: N, 9.644
- NC1(NCc2cc(F)cc(C=O)c2)Cc2n[nH+][nH]c2C(B(O)O)C1: N, 9.531
- NC1(NCc2cc(F)cc(C=[OH+])c2)Cc2nn[nH]c2C(B(O)O)C1: O, 8.621

CC1(C=NO)CCOC1

- CC1(C=[NH+]O)CCOC1: N, 9.308
- CC1(C=NO)CC[OH+]C1: O, 9.021

N#CNc1cc(C(O)c2nncs2)cc([N+](=O)[O-])c1COCN

- N#CNc1cc(C(O)c2nncs2)cc([N+](=O)[O-])c1COC[NH3+]: N, 9.562
- N#CNc1cc(C(O)c2[nH+]ncs2)cc([N+](=O)[O-])c1COCN: N, 9.506
- N#CNc1cc(C(O)c2n[nH+]cs2)cc([N+](=O)[O-])c1COCN: N, 9.441

N#Cc1cccc(OCF)c1

- [NH+]#Cc1cccc(OCF)c1: N, 8.408
- N#Cc1cccc([OH+]CF)c1: O, 7.358